Reaction enthalpies from bond strengths (calculated, isolated molecules, 298.15 K, bond dissociation enthalpies in kcal/mol, from a machine-learned potential, ±0.6 kcal/mol):

N#Cc1cccc(C=CCCc2ccccc2)c1 + hydrogen bromide (Br) → BrCCc1ccccc1 + C=Cc1cccc(C#N)c1; broken C-C in N#Cc1cccc(C=CCCc2ccccc2)c1 102.5, Br-H in hydrogen bromide (Br) 87.2; formed C-Br in BrCCc1ccccc1 71.8, C-H in C=Cc1cccc(C#N)c1 111.0; ΔH 189.7 - 182.8 = 6.9 kcal/mol

CN(C)c1cc(C2CC2)[nH]n1 + methane (C) → Cc1cc(C2CC2)[nH]n1 + dimethylamine (CNC); broken C-N in CN(C)c1cc(C2CC2)[nH]n1 101.1, C-H in methane (C) 104.7; formed C-C in Cc1cc(C2CC2)[nH]n1 108.8, N-H in dimethylamine (CNC) 93.8; ΔH 205.8 - 202.6 = 3.2 kcal/mol

Fc1cnc(Cc2ccccc2)cn1 + hydrogen fluoride (F) → fluorine (FF) + c1ccc(Cc2cnccn2)cc1; broken F-C in Fc1cnc(Cc2ccccc2)cn1 125.0, F-H in hydrogen fluoride (F) 136.3; formed F-F in fluorine (FF) 38.3, C-H in c1ccc(Cc2cnccn2)cc1 107.8; ΔH 261.3 - 146.1 = 115.2 kcal/mol

C#CCCC(=N)C1CCC1 + chloromethane (CCl) → CC(=N)C1CCC1 + C#CCCCl; broken C-C in C#CCCC(=N)C1CCC1 89.6, C-Cl in chloromethane (CCl) 83.6; formed C-C in CC(=N)C1CCC1 88.8, C-Cl in C#CCCCl 85.2; ΔH 173.2 - 174.0 = -0.8 kcal/mol